Isomers, computed (isolated molecules, 298.15 K)

**C13H18N2 (±0.2 kcal/mol)**

| isomer | relative enthalpy (kcal/mol) |
| --- | --- |
| c1cnc2c(c1)CCN[C@@H]1CCCC[C@@H]21 | 1.3 |
| c1cnc2c(c1)CCN[C@@H]1CCCC[C@H]21 | 0.0 |

**C12H22N2O3 (±0.3 kcal/mol)**

| isomer | relative enthalpy (kcal/mol) |
| --- | --- |
| CCO[C@@H]1N[C@H]2CCCCC[C@H](C(N)=O)[C@@]21O | 4.9 |
| CCO[C@@H]1N[C@H]2CCCCC[C@@H](C(N)=O)[C@]21O | 5.0 |
| CCO[C@@H]1N[C@@H]2CCCCC[C@H](C(N)=O)[C@@]21O | 5.2 |
| CCO[C@@H]1N[C@H]2CCCCC[C@@H](C(N)=O)[C@@]21O | 0.0 |

**C12H15NO3 (±0.7 kcal/mol)**

| isomer | relative enthalpy (kcal/mol) |
| --- | --- |
| CC(C)(C)c1cccc(C(=O)C[N+](=O)[O-])c1 | 82.4 |
| CC[C@@H](NC(=O)c1ccccc1)OC(C)=O | 0.0 |
| CC[C@@H](NC(=O)c1ccccc1)C(=O)OC | 5.5 |
| COC(=O)c1cccc(C(=O)CN(C)C)c1 | 31.1 |

**C11H10FNO3 (±0.3 kcal/mol)**

| isomer | relative enthalpy (kcal/mol) |
| --- | --- |
| O=C1[C@H]([N+](=O)[O-])CC[C@@H]1c1ccc(F)cc1 | 0.0 |
| O=C1[C@@H](c2ccc(F)cc2)CC[C@@H]1[N+](=O)[O-] | 0.7 |

**C5H8O3Si (±0.19 kcal/mol)**

| isomer | relative enthalpy (kcal/mol) |
| --- | --- |
| O=C(O)/C=C/C(=O)C[SiH3] | 0.0 |
| O=C(O)/C=C\C(=O)C[SiH3] | 2.6 |

**C15H25NOSSi (±0.3 kcal/mol)**

| isomer | relative enthalpy (kcal/mol) |
| --- | --- |
| C[Si](C)(C)[C@@H]1O[C@@H](CSc2ccccc2)CC[C@H]1N | 2.9 |
| C[Si](C)(C)[C@@H]1O[C@@H](CSc2ccccc2)CC[C@@H]1N | 2.2 |
| C[Si](C)(C)[C@@H]1O[C@H](CSc2ccccc2)CC[C@@H]1N | 0.0 |
| C[Si](C)(C)[C@@H]1O[C@H](CSc2ccccc2)CC[C@H]1N | 0.8 |

**C5H9NS (±0.17 kcal/mol)**

| isomer | relative enthalpy (kcal/mol) |
| --- | --- |
| C=CC/N=C/CS | 0.0 |
| C=CC/N=C\CS | 3.8 |

**C8H13BO3 (±0.2 kcal/mol)**

| isomer | relative enthalpy (kcal/mol) |
| --- | --- |
| C=C(C)C(=C)CO/C=C/B(O)O | 1.1 |
| C=C(C)C(=C)CO/C=C\B(O)O | 0.0 |